**Calculated deprotonation enthalpies (gas phase, 298.15 K, ±0.02 eV)**

CNc1cccc(C=O)c1:

| ion formed | atom | deprotonation enthalpy (eV) |
| --- | --- | --- |
| C[N-]c1cccc(C=O)c1 | N | 15.453 |

CNc1cccc(Cl)c1:

| ion formed | atom | deprotonation enthalpy (eV) |
| --- | --- | --- |
| C[N-]c1cccc(Cl)c1 | N | 15.537 |

CNc1cccc(F)c1:

| ion formed | atom | deprotonation enthalpy (eV) |
| --- | --- | --- |
| C[N-]c1cccc(F)c1 | N | 15.618 |